**Computed bond strengths (isolated molecules, 298.15 K, ±0.02 eV)**

**CP(C)C1CC2SCNC21**

| bond | radicals formed | bond dissociation enthalpy (eV) |
| --- | --- | --- |
| C-H | CP(C)C1CC2SCN[C]21 + hydrogen atom ([H]) | 4.263 |
| C-H | CP(C)C1[CH]C2SCNC21 + hydrogen atom ([H]) | 4.254 |
| C-H | CP(C)C1C[C]2SCNC21 + hydrogen atom ([H]) | 4.243 |
| C-H | [CH2]P(C)C1CC2SCNC21 + hydrogen atom ([H]) | 4.232 |
| N-H | CP(C)C1CC2SC[N]C21 + hydrogen atom ([H]) | 4.149 |
| C-H | CP(C)[C]1CC2SCNC12 + hydrogen atom ([H]) | 4.060 |
| C-H | CP(C)C1CC2S[CH]NC21 + hydrogen atom ([H]) | 3.997 |
| C-P | methyl radical ([CH3]) + C[P]C1CC2SCNC12 | 3.221 |
| C-P | C[P]C + [CH]1CC2SCNC12 | 3.183 |

**CP(C)C1CCC(F)(S)C1**

| bond | radicals formed | bond dissociation enthalpy (eV) |
| --- | --- | --- |
| C-F | CP(C)C1CC[C](S)C1 + fluorine atom ([F]) | 4.692 |
| C-H | CP(C)C1C[CH]C(F)(S)C1 + hydrogen atom ([H]) | 4.238 |
| C-H | [CH2]P(C)C1CCC(F)(S)C1 + hydrogen atom ([H]) | 4.236 |
| C-H | CP(C)C1[CH]CC(F)(S)C1 + hydrogen atom ([H]) | 4.196 |
| C-H | CP(C)C1[CH]C(F)(S)CC1 + hydrogen atom ([H]) | 4.185 |
| C-H | CP(C)[C]1CCC(F)(S)C1 + hydrogen atom ([H]) | 4.008 |
| S-H | CP(C)C1CCC(F)([S])C1 + hydrogen atom ([H]) | 3.798 |
| C-P | methyl radical ([CH3]) + C[P]C1CCC(F)(S)C1 | 3.252 |
| C-S | CP(C)C1CC[C](F)C1 + sulfanyl radical ([SH]) | 3.251 |
| C-P | C[P]C + FC1(S)C[CH]CC1 | 3.039 |

**CP(C)C1CCC(O)C1**

| bond | radicals formed | bond dissociation enthalpy (eV) |
| --- | --- | --- |
| O-H | CP(C)C1CCC([O])C1 + hydrogen atom ([H]) | 4.547 |
| C-H | [CH2]P(C)C1CCC(O)C1 + hydrogen atom ([H]) | 4.233 |
| C-H | CP(C)C1[CH]C(O)CC1 + hydrogen atom ([H]) | 4.230 |
| C-H | CP(C)C1C[CH]C(O)C1 + hydrogen atom ([H]) | 4.192 |
| C-H | CP(C)C1[CH]CC(O)C1 + hydrogen atom ([H]) | 4.179 |
| C-H | CP(C)C1CC[C](O)C1 + hydrogen atom ([H]) | 4.080 |
| C-O | CP(C)C1C[CH]CC1 + hydroxyl radical ([OH]) | 4.047 |
| C-H | CP(C)[C]1CCC(O)C1 + hydrogen atom ([H]) | 4.005 |
| C-P | methyl radical ([CH3]) + C[P]C1CCC(O)C1 | 3.245 |
| C-P | C[P]C + OC1C[CH]CC1 | 3.031 |